**Electron affinities of radicals (calculated, isolated molecules, 298.15 K, ±2 kJ/mol)**

| radical | anion | electron affinity (kJ/mol) |
| --- | --- | --- |
| [CH2]C(=O)c1ccc(OC)nc1 | [CH2-]C(=O)c1ccc(OC)nc1 | 209 |